Isomers, calculated (isolated molecules, 298.15 K):

C10H10F5N3S (±0.3 kcal/mol)

isomer	relative enthalpy (kcal/mol)
NCc1cc2c(nn1)S[C@H](C(F)F)C[C@@H]2C(F)(F)F	2.4
NCc1cc2c(nn1)S[C@H](C(F)F)C[C@H]2C(F)(F)F	0.0

C10H12F3NOS (±0.7 kcal/mol)

isomer	relative enthalpy (kcal/mol)
C[S@](=O)[C@@H](N)Cc1ccc(C(F)(F)F)cc1	17.1
CC(=O)CCc1cc[nH]c1SCC(F)(F)F	4.6
CCc1ccc(SC)c(N)c1OC(F)(F)F	0.0

C4H7Cl (±0.15 kcal/mol)

isomer	relative enthalpy (kcal/mol)
C/C=C\CCl	1.5
C/C=C/CCl	0.0

C19H38BNO3 (±0.3 kcal/mol)

isomer	relative enthalpy (kcal/mol)
CC(C)(C)C1(C[C@H](NO)[C@H]2CCCCC[C@H]2B(O)O)CCCCC1	4.9
CC(C)(C)C1(C[C@H](NO)[C@H]2CCCCC[C@@H]2B(O)O)CCCCC1	1.6
CC(C)(C)C1(C[C@H](NO)[C@@H]2CCCCC[C@H]2B(O)O)CCCCC1	0.0

C10H12N4S (±0.7 kcal/mol)

isomer	relative enthalpy (kcal/mol)
N#CN1CSCC[C@H]1/C=N/c1cc[nH]c1	26.1
CN(C)NC(=S)Nc1ccc(C#N)cc1	15.8
CN(CSc1ccccc1)c1nc[nH]n1	3.0
CNc1ccc(CSc2c[nH]cn2)nc1	0.0

C14H15NO (±0.3 kcal/mol)

isomer	relative enthalpy (kcal/mol)
COC/C=C\[C@H]1C[C@H]1c1ccc(C#N)cc1	2.0
COC/C=C\[C@H]1C[C@@H]1c1ccc(C#N)cc1	1.3
COC/C=C/[C@H]1C[C@@H]1c1ccc(C#N)cc1	0.4
COC/C=C/[C@H]1C[C@H]1c1ccc(C#N)cc1	0.0